**Geometry and vibrations, calculated (isolated molecules, Å, at the energy minimum)**

CC(C)(C(=O)O)c1nsnc1C(F)F, C7H8F2N2O2S:

22
C7H8F2N2O2S
C 1.423 0.162 1.307
C 1.500 -1.320 1.559
H -2.085 1.138 0.711
H -2.625 -0.182 -0.337
F 0.251 -1.862 1.473
F 1.952 -1.558 2.804
H -1.703 -0.539 1.128
O 1.078 -1.321 -1.299
H -1.542 0.835 -2.330
C -0.772 1.256 -1.687
H -0.714 -2.534 -1.959
C -1.819 0.162 0.306
S 1.967 2.463 1.471
H 0.138 1.405 -2.264
H -1.104 2.221 -1.314
O -1.101 -1.757 -1.536
N 2.251 0.947 1.967
H 2.137 -1.836 0.845
C -0.071 -1.003 -1.122
C 0.574 0.856 0.382
C -0.524 0.306 -0.503
N 0.789 2.161 0.397

Frequencies (harmonic, cm-1): 49, 65, 99, 132, 150, 165, 196, 217, 262, 272, 278, 300, 322, 352, 387, 412, 512, 543, 583, 589, 615, 646, 705, 752, 790, 824, 846, 883, 897, 961, 973, 1045, 1081, 1125, 1154, 1162, 1190, 1235, 1274, 1319, 1379, 1389, 1392, 1402, 1430, 1459, 1493, 1495, 1511, 1520, 1536, 1800, 3054, 3057, 3131, 3136, 3138, 3151, 3157, 3768
Zero-point energy: 411 kJ/mol
Entropy at 298.15 K (vibrations below 60 cm^-1 counted as 60): 477.2 J/(mol K)
Rotational constants (GHz): 0.832, 0.596, 0.413

CC(C)(C(=O)Oc1ccccc1)[C@H]1CCCC[C@@H]1NN, C16H24N2O2:

44
C16H24N2O2
H 0.761 2.783 1.958
N -0.092 1.454 0.761
H -0.216 -2.893 -0.727
H -4.209 1.064 0.716
H -1.959 1.803 -1.209
H -1.206 -3.389 0.655
C -0.302 -1.427 0.891
C -0.593 -1.446 2.390
H -4.649 -0.810 -0.839
H -4.418 1.685 -0.912
H 5.911 1.418 -2.218
H 4.825 -0.413 -3.485
C -2.378 1.710 -0.200
H 4.866 2.258 -0.139
C -1.312 -0.559 0.098
C 3.204 0.917 -0.232
C 3.185 -0.595 -2.120
C -0.296 -2.872 0.359
H -3.298 -0.315 -1.845
C 4.395 1.462 -0.697
H -2.441 2.714 0.225
C -3.664 -0.341 -0.814
O 1.980 -0.949 1.550
H 0.277 1.619 -0.171
C 2.612 -0.112 -0.953
C -1.424 0.869 0.646
C 1.129 -0.943 0.708
H 2.746 1.267 0.681
H -2.656 -2.186 -0.383
H -1.614 -1.780 2.571
H -1.817 0.826 1.664
O 1.378 -0.640 -0.607
C 4.984 0.989 -1.865
H -3.122 -1.273 1.041
C 4.375 -0.040 -2.576
C -2.712 -1.181 0.032
H -0.941 -0.496 -0.931
H 0.548 -3.419 0.780
H -0.455 -0.461 2.831
H 2.693 -1.394 -2.657
C -3.763 1.081 -0.282
H -0.282 3.474 0.905
N -0.138 2.672 1.509
H 0.087 -2.131 2.892

Frequencies (harmonic, cm-1): 27, 41, 50, 71, 86, 98, 134, 148, 175, 190, 230, 231, 256, 264, 279, 286, 292, 312, 321, 353, 371, 396, 418, 422, 434, 460, 476, 511, 540, 558, 591, 623, 686, 702, 747, 763, 788, 814, 829, 840, 843, 866, 881, 898, 912, 930, 950, 963, 975, 981, 994, 1001, 1016, 1020, 1031, 1045, 1073, 1083, 1090, 1096, 1120, 1126, 1140, 1149, 1171, 1184, 1192, 1205, 1237, 1239, 1259, 1264, 1283, 1299, 1315, 1324, 1325, 1343, 1350, 1354, 1376, 1380, 1390, 1394, 1401, 1402, 1422, 1487, 1490, 1490, 1492, 1494, 1499, 1503, 1508, 1514, 1520, 1529, 1641, 1648, 1673, 1810, 2998, 3017, 3018, 3024, 3030, 3036, 3049, 3054, 3073, 3075, 3080, 3095, 3114, 3126, 3130, 3137, 3184, 3193, 3203, 3212, 3228, 3446, 3471, 3575
Zero-point energy: 1011 kJ/mol
Entropy at 298.15 K (vibrations below 60 cm^-1 counted as 60): 588.6 J/(mol K)
Rotational constants (GHz): 0.570, 0.218, 0.201

CC(C)(C(=O)Oc1ccccc1C(N)=O)c1cc[nH]n1, C14H15N3O3:

35
C14H15N3O3
H -2.916 -1.330 0.115
C 0.198 2.958 -0.741
H 3.399 -2.103 1.148
C 1.706 -0.812 0.875
C 1.253 0.239 -0.133
H -2.075 4.588 -2.648
O 1.833 0.555 -1.131
N -0.910 -3.165 1.463
C 0.697 -1.934 0.847
C -2.315 2.614 -1.858
H 2.155 -0.910 2.976
H 3.804 -0.520 0.459
C -0.502 1.775 -0.550
H 3.055 -1.746 -0.553
C -0.369 3.974 -1.494
O 0.061 0.786 0.256
C -2.633 0.352 -0.947
H -1.529 -0.420 0.631
H -1.034 -4.519 -0.169
H -3.292 2.448 -2.286
N -2.349 -0.505 0.058
C -1.630 3.801 -2.058
C 3.078 -1.330 0.451
H 2.480 0.666 2.242
C 1.786 -0.174 2.264
H 0.175 4.896 -1.643
H -1.610 -3.516 2.090
C -1.770 1.578 -1.094
C 0.504 -2.891 -0.175
H 0.815 0.171 2.603
C -0.539 -3.669 0.266
N -0.170 -2.107 1.841
H 1.043 -2.994 -1.099
O -3.581 0.178 -1.695
H 1.181 3.067 -0.308

Frequencies (harmonic, cm-1): 17, 30, 47, 63, 77, 84, 103, 141, 185, 211, 229, 236, 246, 280, 296, 317, 343, 356, 367, 385, 403, 437, 482, 504, 522, 530, 542, 604, 614, 620, 665, 695, 714, 734, 752, 763, 781, 792, 802, 848, 873, 877, 907, 944, 951, 971, 981, 987, 1009, 1036, 1059, 1068, 1094, 1106, 1112, 1135, 1163, 1174, 1184, 1195, 1224, 1241, 1277, 1289, 1315, 1328, 1396, 1401, 1407, 1427, 1474, 1488, 1488, 1490, 1497, 1507, 1516, 1521, 1570, 1613, 1627, 1655, 1740, 1816, 3048, 3052, 3124, 3133, 3143, 3160, 3191, 3205, 3215, 3219, 3264, 3281, 3593, 3682, 3733
Zero-point energy: 730 kJ/mol
Entropy at 298.15 K (vibrations below 60 cm^-1 counted as 60): 574.5 J/(mol K)
Rotational constants (GHz): 0.558, 0.281, 0.210

CC(C)(C(F)F)[C@H](O)c1cncc(S(=O)(=O)c2cc(Br)no2)n1, C12H12BrF2N3O4S:

35
C12H12BrF2N3O4S
C -0.067 -2.146 3.064
C 1.234 -2.506 3.147
H -0.845 2.758 -2.699
C -2.810 -0.340 1.134
H 1.659 -0.683 -1.956
H 0.860 -0.493 -3.517
C -0.698 0.849 -0.028
C 0.500 1.496 -0.678
H 1.811 -3.094 2.458
N 0.654 -1.255 4.960
H -1.534 1.125 -2.672
H 0.415 2.578 -0.563
C 1.815 1.914 -2.708
O -0.444 -1.405 4.116
C -0.654 1.711 -2.932
C -1.973 1.434 -0.007
H -0.506 1.627 -4.007
H 2.727 1.605 -2.205
F 1.677 3.260 -2.542
Br 3.298 -1.986 5.169
O 1.681 1.098 -0.019
O -0.587 -3.331 0.879
N -3.021 0.854 0.566
H -3.641 -0.836 1.613
N -0.492 -0.329 0.548
H 1.518 0.215 0.334
S -1.263 -2.509 1.827
C 0.578 1.187 -2.197
C 0.764 -0.306 -2.449
O -2.477 -2.908 2.456
C -1.548 -0.910 1.110
F 1.969 1.703 -4.043
H -0.090 -0.872 -2.081
H -2.136 2.405 -0.455
C 1.624 -1.911 4.376

Frequencies (harmonic, cm-1): 9, 18, 27, 40, 46, 85, 87, 110, 111, 131, 175, 190, 214, 224, 229, 236, 264, 277, 279, 282, 307, 316, 327, 338, 374, 384, 419, 428, 447, 456, 483, 518, 552, 561, 589, 637, 646, 648, 680, 701, 748, 780, 804, 840, 898, 922, 930, 960, 964, 969, 984, 989, 991, 1035, 1039, 1076, 1094, 1110, 1126, 1159, 1177, 1193, 1210, 1224, 1235, 1252, 1273, 1282, 1316, 1349, 1373, 1397, 1403, 1411, 1413, 1425, 1435, 1439, 1462, 1468, 1493, 1504, 1514, 1526, 1575, 1595, 1615, 3045, 3049, 3069, 3122, 3126, 3133, 3134, 3137, 3186, 3220, 3298, 3750
Zero-point energy: 647 kJ/mol
Entropy at 298.15 K (vibrations below 60 cm^-1 counted as 60): 653.0 J/(mol K)
Rotational constants (GHz): 0.270, 0.102, 0.083